Computed isomers (isolated molecules, 298.15 K)

C9H12O2 (±0.9 kJ/mol)

isomer,relative enthalpy (kJ/mol)
C=CC/C=C\[C@@H](C=O)C(C)=O,1
C=CC/C=C/[C@@H](C=O)C(C)=O,0

C11H9BrO (±2 kJ/mol)

isomer,relative enthalpy (kJ/mol)
Brc1cc2ccc(C3CC3)cc2o1,112
Brc1ccc2cc(C3CC3)oc2c1,90
C=C/C=C(/C(=O)Br)c1ccccc1,69
COc1cccc2ccc(Br)cc12,2
COc1ccc2cccc(Br)c2c1,0

C8H9NO2 (±0.9 kJ/mol)

isomer,relative enthalpy (kJ/mol)
OOC/C=C\c1ccncc1,9
OOC/C=C/c1ccncc1,0

C10H15NO3S (±3 kJ/mol)

isomer,relative enthalpy (kJ/mol)
CN(C)c1cccc(OCS(C)(=O)=O)c1,87
COC(=O)c1cc(C(C)(C)C)sc1NO,83
CN(C)COc1cccc(S(C)(=O)=O)c1,71
COCS(=O)(=O)NCCc1ccccc1,50
C[C@@H](CS(N)(=O)=O)c1coc2c1CCC2,39
CCc1cccc(S(=O)(=O)NCCO)c1,0

C20H33NOS (±1.4 kJ/mol)

isomer,relative enthalpy (kJ/mol)
O=C(C[C@@H]1C[C@H]2CCCCC[C@@H]2C[C@H]1S)[C@@]12CCC[C@H]1NCC2,71
O=C(C[C@@H]1C[C@H]2CCCCC[C@@H]2C[C@@H]1S)[C@]12CCC[C@@H]1NCC2,69
O=C(C[C@@H]1C[C@@H]2CCCCC[C@@H]2C[C@H]1S)[C@]12CCC[C@H]1NCC2,8
O=C(C[C@@H]1C[C@@H]2CCCCC[C@H]2C[C@@H]1S)[C@]12CCC[C@H]1NCC2,0

C12H20OS (±1 kJ/mol)

isomer,relative enthalpy (kJ/mol)
C1CCC[C@@]23SC[C@H]2OCC[C@@H]3CC1,50
C1CCC[C@@]23SC[C@H]2OCC[C@H]3CC1,31
C1CCC[C@@]23SC[C@@H]2OCC[C@H]3CC1,1
C1CCC[C@@]23SC[C@@H]2OCC[C@@H]3CC1,0

C11H11NO2 (±3 kJ/mol)

isomer,relative enthalpy (kJ/mol)
CCC=C=Cc1ccc([N+](=O)[O-])cc1,432
C=CC/C=C/c1ccc([N+](=O)[O-])cc1,399
CC(=O)Nc1ccc2cc(C)oc2c1,0

C13H15ClO2 (±3 kJ/mol)

isomer,relative enthalpy (kJ/mol)
C#CCCC(OC)(OC)c1ccc(Cl)cc1,221
C=C[C@@H](OC/C=C/CO)c1ccc(Cl)cc1,172
C=CO[C@@H](/C=C/c1ccc(OC)cc1)CCl,170
C=C(CO/C=C\CCO)c1ccc(Cl)cc1,149
C=CC[C@@H](O)CC(=O)Cc1ccc(Cl)cc1,47
C=CC[C@@H](C)OC(=O)Cc1ccc(Cl)cc1,0